**Enthalpies of homolysis (calculated, isolated molecules, 298.15 K, ±0.5 kcal/mol)**

CCOC1CCCOC1:

bond	radicals formed	enthalpy of homolysis (kcal/mol)
C-H	[CH2]COC1CCCOC1 + hydrogen atom ([H])	102.6
C-H	CCOC1C[CH]COC1 + hydrogen atom ([H])	100.1
C-H	CCOC1[CH]CCOC1 + hydrogen atom ([H])	99.6
C-H	CCOC1[CH]OCCC1 + hydrogen atom ([H])	97.3
C-H	CCOC1CC[CH]OC1 + hydrogen atom ([H])	96.3
C-H	CCO[C]1CCCOC1 + hydrogen atom ([H])	96.0
C-H	C[CH]OC1CCCOC1 + hydrogen atom ([H])	94.2
C-O	CC[O] + [CH]1CCCOC1	87.1
C-C	methyl radical ([CH3]) + [CH2]OC1CCCOC1	86.5
C-O	ethyl radical ([CH2]C) + [O]C1CCCOC1	85.3

CC(=O)OC1C=CC1:

bond	radicals formed	enthalpy of homolysis (kcal/mol)
C-H	CC(=O)OC1[C]=CC1 + hydrogen atom ([H])	113.0
C-H	CC(=O)OC1C=[C]C1 + hydrogen atom ([H])	112.2
C-O	acetyl radical (C[C]=O) + [O]C1C=CC1	98.7
C-H	[CH2]C(=O)OC1C=CC1 + hydrogen atom ([H])	98.4
C-C	methyl radical ([CH3]) + O=[C]OC1C=CC1	94.1
C-H	CC(=O)O[C]1C=CC1 + hydrogen atom ([H])	92.1
C-H	CC(=O)OC1[CH]C=C1 + hydrogen atom ([H])	91.8
C-O	CC([O])=O + [CH]1C=CC1	81.1